Heats of reaction, calculated (isolated molecules, 298.15 K, machine-learned potential, ±3 kJ/mol)

reaction	type	heat of reaction (kJ/mol)	Gibbs energy of reaction (kJ/mol)	log10 K
NC(Cl)C=C=CC(F)(F)F + hydrogen chloride (Cl) = NCC=C=CC(F)(F)F + chlorine (ClCl)	reverse of the chlorination of a saturated carbon	137.2	133.6	-23.4
NCC=CC(Br)C(F)(F)F = NCC=C=CC(F)(F)F + hydrogen bromide (Br)	reverse of the addition of hydrogen bromide to the C=C bond	110.3	63.5	-11.1